**Bonds broken and formed, calculated (gas phase, 298.15 K, bond dissociation enthalpies in kcal/mol, machine-learned potential, ±0.5 kcal/mol)**

OC(O)CC(F)F + [H][H] -> O + OCCC(F)F: ΔH -9.9 kcal/mol
  broken: O-C in OC(O)CC(F)F 99.2, H-H in [H][H] 104.1
  formed: O-H in O 118.6, C-H in OCCC(F)F 94.6

COc1cccc(S(=O)(=O)NC[N+](=O)[O-])c1 + N -> CN + O=[N+]([O-])CNS(=O)(=O)c1cccc(O)c1: ΔH 1.5 kcal/mol
  broken: C-O in COc1cccc(S(=O)(=O)NC[N+](=O)[O-])c1 69.0, N-H in N 107.2
  formed: C-N in CN 84.2, O-H in O=[N+]([O-])CNS(=O)(=O)c1cccc(O)c1 90.5

CC1CCCC(C(F)(F)F)N1 + O -> OCC1CCCC(C(F)(F)F)N1 + [H][H]: ΔH 21.1 kcal/mol
  broken: C-H in CC1CCCC(C(F)(F)F)N1 102.4, O-H in O 118.6
  formed: C-O in OCC1CCCC(C(F)(F)F)N1 95.8, H-H in [H][H] 104.1